Calculated geometry and vibrations (isolated molecules, Å, at the energy minimum)

C[C@@H]1C[C@@H](S)CO1, C5H10OS:

17
C[C@@H]1C[C@@H](S)CO1
C 1.2484 0.3602 0.4286
H 1.4257 1.4169 0.2439
O -0.0972 -0.1723 -1.3784
H -1.0872 -1.4761 -0.1408
C -0.1794 0.1506 0.9621
C 1.2132 -0.3932 -0.8979
H 1.9201 -0.0195 -1.6346
H -2.1429 1.3409 -0.6437
H -2.7356 -0.1352 -1.4193
H -0.1984 -0.5625 1.7861
H -2.9568 0.0974 0.3195
S 2.4713 -0.2401 1.6188
H 1.3943 -1.4605 -0.7251
H -0.6044 1.0875 1.3178
C -2.2800 0.2677 -0.5170
C -0.9515 -0.3943 -0.2561
H 3.5602 0.1325 0.9360

Vibrational wavenumbers, cm⁻¹: 30, 201, 209, 220, 248, 344, 363, 450, 528, 635, 801, 836, 877, 903, 938, 971, 1030, 1063, 1094, 1128, 1156, 1163, 1225, 1252, 1287, 1304, 1331, 1357, 1383, 1396, 1427, 1492, 1497, 1507, 1518, 2699, 2993, 3003, 3044, 3062, 3093, 3116, 3124, 3126, 3133
Zero-point energy: 380.1 kJ/mol
Entropy at 298.15 K (vibrations below 60 cm^-1 counted as 60): 361.4 J/(mol K)
Rotational constants (GHz): 5.295, 1.272, 1.093

C[C@@H]1C[C@H](S)CO1, C5H10OS:

17
C[C@@H]1C[C@H](S)CO1
H -0.0566 1.4846 -1.4411
C 0.1026 0.5042 -0.9928
H -1.2823 -1.8334 -0.3830
C -0.9518 0.2272 0.1030
C 1.4415 0.4690 -0.2381
H 2.1407 1.2278 -0.5833
H 1.3958 -1.8401 0.2051
O -0.2095 -0.0547 1.2929
C -1.8680 -0.9377 -0.1785
H -2.4924 -0.7265 -1.0460
C 0.9810 0.7024 1.1961
H 1.6798 0.3517 1.9494
H -1.5419 1.1333 0.2797
H 0.7693 1.7685 1.3529
H 0.0727 -0.2409 -1.7841
H -2.5140 -1.1295 0.6759
S 2.3329 -1.1059 -0.4078

Vibrational wavenumbers, cm⁻¹: 34, 174, 243, 250, 325, 332, 372, 458, 613, 680, 713, 820, 883, 908, 923, 966, 1000, 1060, 1078, 1114, 1150, 1157, 1226, 1231, 1262, 1310, 1315, 1346, 1384, 1395, 1425, 1493, 1497, 1505, 1514, 2696, 2979, 2997, 3042, 3066, 3105, 3122, 3124, 3132, 3139
Zero-point energy: 380.2 kJ/mol
Entropy at 298.15 K (vibrations below 60 cm^-1 counted as 60): 357.6 J/(mol K)
Rotational constants (GHz): 3.559, 1.606, 1.447

C[C@@H]1CO[C@H](C#N)C1, C6H9NO:

17
C[C@@H]1CO[C@H](C#N)C1
C -0.9898 -0.8190 1.3344
H -2.0020 -1.2036 1.2088
H -0.9298 -1.0243 -1.2040
H 1.9954 1.2595 -1.2704
H 1.2896 0.4396 1.2753
C -0.9602 0.0587 -1.0484
N 2.2098 -1.8842 -0.9510
H -0.2922 -1.6207 1.0890
C 0.7044 0.9031 0.4839
H 0.7366 1.9824 0.6118
C 1.7984 -0.8035 -0.9503
H -1.4224 1.1940 0.7327
C -0.7503 0.3885 0.4406
H -0.8570 -0.5610 2.3841
H -1.8833 0.4521 -1.4634
C 1.2366 0.5682 -0.9130
O 0.1163 0.6702 -1.7602

Vibrational wavenumbers, cm⁻¹: 42, 130, 181, 257, 292, 341, 405, 470, 568, 648, 757, 806, 857, 940, 943, 967, 986, 1014, 1069, 1130, 1151, 1168, 1236, 1261, 1268, 1327, 1341, 1355, 1369, 1404, 1422, 1496, 1507, 1510, 1525, 2283, 3020, 3034, 3072, 3082, 3111, 3118, 3118, 3134, 3137
Zero-point energy: 378.3 kJ/mol
Entropy at 298.15 K (vibrations below 60 cm^-1 counted as 60): 361.2 J/(mol K)
Rotational constants (GHz): 2.935, 1.873, 1.559

C[C@@H]1CO[C@@H](C(=O)O)C1, C6H10O3:

19
C[C@@H]1CO[C@@H](C(=O)O)C1
C 0.6469 1.7771 1.4897
O 0.5220 -0.6397 1.4278
H -1.1270 1.5273 -0.3999
H 0.8871 0.3343 -1.1153
H -0.9672 0.5806 2.1683
C 0.4793 -1.3261 0.1666
H 1.4667 -1.7411 -0.0247
O 1.9191 1.4883 1.7816
H -1.8997 -0.0012 0.0549
O 0.2433 2.8994 1.3649
C -0.9470 0.5252 -0.0202
H 1.9645 0.5179 1.8138
H -0.8947 -0.1205 -2.7990
H 0.1647 -1.5176 -2.6395
H -0.2440 -2.1438 0.2316
C 0.0317 -0.2956 -0.8565
H -1.4227 -1.5228 -1.8690
C -0.5624 -0.8990 -2.1145
C -0.2604 0.5571 1.3392

Vibrational wavenumbers, cm⁻¹: 56, 75, 142, 227, 243, 312, 331, 430, 488, 549, 590, 676, 764, 781, 828, 883, 924, 951, 958, 970, 1037, 1081, 1131, 1143, 1174, 1200, 1238, 1269, 1291, 1314, 1342, 1351, 1371, 1408, 1421, 1424, 1499, 1505, 1510, 1531, 1846, 3024, 3036, 3039, 3060, 3085, 3109, 3113, 3122, 3140, 3642
Zero-point energy: 422.5 kJ/mol
Entropy at 298.15 K (vibrations below 60 cm^-1 counted as 60): 383.9 J/(mol K)
Rotational constants (GHz): 3.045, 1.167, 1.003

C[C@@H]1CO[C@@H](C(C)(C)C)C1, C9H18O:

28
C[C@@H]1CO[C@@H](C(C)(C)C)C1
H 1.4134 0.0699 2.5404
O -0.3344 0.4183 1.4751
H -1.5121 -2.4656 -1.0552
C 1.1665 -0.5031 -0.1201
C -1.2506 0.9793 -1.2644
C -0.2640 -0.5828 0.4510
H -3.5635 -0.2362 -0.4664
H -0.4994 -1.5226 -2.1534
H 0.9463 1.7687 2.2962
H -1.2321 1.7986 -0.5469
H 3.6296 1.6210 1.1883
H 1.4703 1.6249 -0.0645
H -2.7527 0.4342 0.9578
H -2.8642 -1.3149 0.7453
H -2.2538 -1.3907 -2.2409
C 0.9863 0.7877 1.8263
C -2.7275 -0.3670 0.2221
C -1.4063 -0.3579 -0.5452
C -1.4117 -1.5015 -1.5570
C 1.7629 0.7509 0.5220
H -2.0888 1.1374 -1.9440
C 3.2700 0.7219 0.6872
H -0.3348 1.0165 -1.8562
H 3.7702 0.6572 -0.2785
H 3.5746 -0.1410 1.2814
H 1.1851 -0.4635 -1.2071
H 1.7426 -1.3776 0.1874
H -0.4222 -1.5619 0.9194

Vibrational wavenumbers, cm⁻¹: 48, 95, 162, 211, 229, 230, 254, 265, 286, 288, 324, 359, 383, 426, 462, 504, 592, 709, 746, 855, 876, 924, 948, 952, 953, 962, 970, 985, 1031, 1041, 1080, 1104, 1118, 1146, 1179, 1207, 1249, 1262, 1279, 1298, 1312, 1325, 1354, 1359, 1387, 1399, 1403, 1412, 1418, 1429, 1484, 1492, 1496, 1498, 1504, 1508, 1512, 1514, 1524, 1529, 2970, 2986, 3026, 3028, 3030, 3032, 3042, 3054, 3097, 3099, 3101, 3102, 3105, 3107, 3111, 3117, 3119, 3130
Zero-point energy: 676.5 kJ/mol
Entropy at 298.15 K (vibrations below 60 cm^-1 counted as 60): 426.2 J/(mol K)
Rotational constants (GHz): 2.477, 0.864, 0.777

C[C@@H]1CO[C@H](C(C)(C)C)C1, C9H18O:

28
C[C@@H]1CO[C@H](C(C)(C)C)C1
C 1.3898 0.7244 -2.0044
H 1.8507 0.3043 -2.8990
C 0.0439 0.3845 3.4030
H -0.0244 -2.1680 -0.7536
H 0.9250 1.7253 0.8523
C -0.4384 0.4971 -0.3355
C 0.2442 -0.1687 -1.5350
H -2.4510 -0.4925 1.9403
H -0.8633 1.4460 -0.6860
H 1.0308 1.7253 -2.2511
H 0.6531 -0.5203 3.3771
H 2.1633 0.8173 -1.2412
C -0.7865 -0.3022 -2.6551
H 0.6832 1.2114 3.7103
H -1.6168 -0.9317 -2.3403
C 0.7716 -1.5554 -1.1754
C -1.4419 -0.4919 1.5295
H -1.1851 0.6758 -2.9305
H 1.1459 -2.0526 -2.0710
H -0.7221 0.2530 4.1673
H -0.9701 -1.4561 1.7586
C 0.4269 0.7585 0.8951
H -0.3294 -0.7436 -3.5419
C -0.5727 0.6449 2.0421
H 1.5926 -1.5091 -0.4600
O -1.5318 -0.3155 0.1220
H -1.1781 1.5543 2.0753
H 1.1903 -0.0147 1.0069

Vibrational wavenumbers, cm⁻¹: 41, 77, 141, 205, 219, 233, 254, 268, 284, 298, 317, 359, 380, 425, 468, 518, 567, 654, 776, 864, 882, 916, 951, 952, 956, 962, 968, 983, 1026, 1040, 1067, 1098, 1143, 1148, 1179, 1212, 1243, 1264, 1277, 1283, 1308, 1334, 1360, 1364, 1394, 1398, 1403, 1412, 1419, 1428, 1484, 1492, 1496, 1497, 1504, 1508, 1512, 1513, 1527, 1531, 2980, 2985, 3024, 3028, 3031, 3034, 3036, 3051, 3089, 3096, 3100, 3102, 3105, 3107, 3112, 3115, 3119, 3126
Zero-point energy: 676.0 kJ/mol
Entropy at 298.15 K (vibrations below 60 cm^-1 counted as 60): 429.7 J/(mol K)
Rotational constants (GHz): 2.484, 0.847, 0.765